Conformers of CCc1cccc(C(=O)OCC(=O)OC)c1 (calculated, isolated molecules, atoms numbered as in the SMILES, hydrogens last, ±0.1 kcal/mol)

| conformer | shape | ΔE (kcal/mol) |
| --- | --- | --- |
| 1 | C1-C2-C3-C4 89°; C6-C7-C8-O9 -176°; C7-C8-O10-C11 -178°; C8-O10-C11-C12 74°; O10-C11-C12-O13 7° | 0.00 |
| 2 | C1-C2-C3-C4 -89°; C6-C7-C8-O9 -177°; C7-C8-O10-C11 -178°; C8-O10-C11-C12 74°; O10-C11-C12-O13 8° | 0.01 |
| 3 | C1-C2-C3-C4 -89°; C6-C7-C8-O9 3°; C7-C8-O10-C11 -178°; C8-O10-C11-C12 73°; O10-C11-C12-O13 10° | 0.03 |
| 4 | C1-C2-C3-C4 90°; C6-C7-C8-O9 4°; C7-C8-O10-C11 -178°; C8-O10-C11-C12 74°; O10-C11-C12-O13 8° | 0.07 |
| 5 | C1-C2-C3-C4 -90°; C6-C7-C8-O9 -3°; C7-C8-O10-C11 179°; C8-O10-C11-C12 -70°; O10-C11-C12-O13 168° | 0.50 |